Molecules in contact, computed (gas phase, best geometry found, against the relaxed molecules far apart, machine-learned potential, ±0.4 kJ/mol):

pair,interaction energy (kJ/mol),closest contact
CO[C@@](C)(O)F with ClC(Cl)Cl,-22.2,O···H 2.27 Å
C#CCCOC with CNC,-18.0,O···H 2.17 Å
CC(=O)[O-] with CC(C)C,-34.4,O···H 2.33 Å